Reaction enthalpies from bond strengths, computed (isolated molecules, 298.15 K, bond dissociation enthalpies in kcal/mol, from a machine-learned potential, ±0.4 kcal/mol)

C[N+]([O-])=CCC(=O)O + N → C[N+]([O-])=CN + CC(=O)O; broken C-C in C[N+]([O-])=CCC(=O)O 106.3, N-H in N 107.2; formed C-N in C[N+]([O-])=CN 112.4, C-H in CC(=O)O 98.6; ΔH 213.5 - 211.0 = 2.5 kcal/mol

C[N+]([O-])=CCCl + N → C[N+]([O-])=CCN + Cl; broken C-Cl in C[N+]([O-])=CCCl 58.3, N-H in N 107.2; formed C-N in C[N+]([O-])=CCN 60.6, Cl-H in Cl 103.0; ΔH 165.5 - 163.6 = 1.9 kcal/mol

C[N+]([O-])=CCF + O → OCF + C=[N+](C)[O-]; broken C-C in C[N+]([O-])=CCF 107.4, O-H in O 118.6; formed C-O in OCF 103.1, C-H in C=[N+](C)[O-] 114.4; ΔH 226.0 - 217.5 = 8.5 kcal/mol